Calculated acidities (gas phase, 298.15 K, ±0.6 kcal/mol):

COC(=O)N1CCC(NC(C)=O)CC1:

ion formed	atom	deprotonation enthalpy (kcal/mol)
COC(=O)N1CCC([N-]C(C)=O)CC1	N	352.1
[CH2-]C(=O)NC1CCN(C(=O)OC)CC1	C	371.6

COC(=O)N1CCC(OC(C)=O)CC1:

ion formed	atom	deprotonation enthalpy (kcal/mol)
[CH2-]C(=O)OC1CCN(C(=O)OC)CC1	C	367.0

COC(=O)N1CCC([N+](=O)[O-])CC1:

ion formed	atom	deprotonation enthalpy (kcal/mol)
COC(=O)N1CC[C-]([N+](=O)[O-])CC1	C	350.7